Electron affinities of radicals, calculated (gas phase, 298.15 K, ±2 kJ/mol):

{"radical": "CC=C=Cc1ccc([NH])cc1", "anion": "CC=C=Cc1ccc([NH-])cc1", "electron_affinity_kj_per_mol": 169.5}